## Bonds broken and formed, calculated (isolated molecules, 298.15 K, bond dissociation enthalpies in kJ/mol, machine-learned potential, ±2 kJ/mol)

NC(C(=O)NCCO)[N+](=O)[O-] + hydrogen ([H][H]) → NC(C=O)[N+](=O)[O-] + ethanolamine (NCCO); broken C-N in NC(C(=O)NCCO)[N+](=O)[O-] 429.2, H-H in hydrogen ([H][H]) 435.4; formed C-H in NC(C=O)[N+](=O)[O-] 381.2, N-H in ethanolamine (NCCO) 419.7; ΔH 864.6 - 800.9 = 63.7 kJ/mol